# Bonds broken and formed (computed, isolated molecules, 298.15 K, bond dissociation enthalpies in kcal/mol, from a machine-learned potential, ±0.5 kcal/mol)

C#CCC1COOC1 + [H][H] -> C#CC + C1COOC1: ΔH -8.9 kcal/mol
  broken: C-C in C#CCC1COOC1 78.6, H-H in [H][H] 104.1
  formed: C-H in C#CC 91.5, C-H in C1COOC1 100.1

CCCc1ccccc1 + Br -> CC(Br)Cc1ccccc1 + [H][H]: ΔH 10.3 kcal/mol
  broken: C-H in CCCc1ccccc1 99.1, Br-H in Br 87.2
  formed: C-Br in CC(Br)Cc1ccccc1 71.9, H-H in [H][H] 104.1

O=C=NCC(F)F + [H][H] -> O=C=NCCF + F: ΔH -12.1 kcal/mol
  broken: C-F in O=C=NCC(F)F 120.8, H-H in [H][H] 104.1
  formed: C-H in O=C=NCCF 100.7, F-H in F 136.3

CSCNC(=O)CCO + C -> CCO + CSCNC(C)=O: ΔH 5.2 kcal/mol
  broken: C-C in CSCNC(=O)CCO 85.9, C-H in C 104.7
  formed: C-C in CCO 87.0, C-H in CSCNC(C)=O 98.4